Calculated geometry (isolated molecules, Å, at the energy minimum):

**CC(C)CC(=O)Nc1cccc(C(C)(C)C)c1, C15H23NO**

40
CC(C)CC(=O)Nc1cccc(C(C)(C)C)c1 C15H23NO
C 5.5376 -0.3226 -1.3958
C 4.0539 -0.5622 -1.1561
C 3.3247 -0.8256 -2.4672
C 3.4395 0.6299 -0.4211
C 2.0093 0.3433 -0.0145
O 1.7309 -0.6151 0.6833
N 1.0879 1.2286 -0.5019
C -0.3095 1.2339 -0.3329
C -1.0236 2.2335 -0.9997
C -2.3990 2.2902 -0.8724
C -3.0776 1.3603 -0.0866
C -2.3773 0.3614 0.5842
C -3.0626 -0.6780 1.4655
C -4.5788 -0.5052 1.4886
C -2.7448 -2.0822 0.9395
C -2.5387 -0.5453 2.9000
C -0.9842 0.3071 0.4538
H 5.6884 0.5585 -2.0233
H 6.0701 -0.1631 -0.4583
H 5.9918 -1.1731 -1.9035
H 3.9311 -1.4317 -0.5078
H 3.7463 -1.6911 -2.9777
H 3.4173 0.0331 -3.1364
H 2.2639 -1.0179 -2.3051
H 3.5107 1.5249 -1.0452
H 3.9977 0.8204 0.4970
H 1.4509 1.9629 -1.0832
H -0.4990 2.9563 -1.6121
H -2.9512 3.0634 -1.3879
H -4.1516 1.4273 -0.0074
H -4.8671 0.4677 1.8874
H -5.0103 -0.6131 0.4931
H -5.0179 -1.2711 2.1282
H -3.2259 -2.8317 1.5702
H -1.6733 -2.2768 0.9401
H -3.1120 -2.2035 -0.0800
H -3.0112 -1.2923 3.5400
H -2.7639 0.4432 3.3013
H -1.4606 -0.6926 2.9455
H -0.4116 -0.4518 0.9584

Rotational constants (GHz): 0.936, 0.210, 0.188

**CC(C)(C)c1ccc(C(F)(F)F)c(CNC2CC2)c1, C15H20F3N**

39
CC(C)(C)c1ccc(C(F)(F)F)c(CNC2CC2)c1 C15H20F3N
C -2.8794 -2.5936 -0.2834
C -2.1902 -1.2802 -0.6436
C -2.8459 -0.1531 0.1630
C -2.3938 -1.0197 -2.1402
C -0.6979 -1.3125 -0.3376
C -0.0542 -2.4280 0.1891
C 1.3124 -2.4027 0.4517
C 2.0587 -1.2592 0.2061
C 3.5357 -1.2831 0.4722
F 3.9302 -2.4162 1.0575
F 3.9250 -0.2787 1.2795
F 4.2523 -1.1598 -0.6557
C 1.4421 -0.1141 -0.3208
C 2.1608 1.2000 -0.5510
N 2.1661 2.1049 0.5966
C 0.8640 2.4550 1.0830
C 0.1563 3.5604 0.3573
C 0.7266 3.7961 1.7324
C 0.0792 -0.1765 -0.5871
H -2.4764 -3.4293 -0.8558
H -2.7806 -2.8208 0.7784
H -3.9425 -2.5160 -0.5108
H -2.4200 0.8185 -0.0856
H -3.9152 -0.1171 -0.0497
H -2.7142 -0.3173 1.2329
H -1.9609 -0.0671 -2.4433
H -1.9295 -1.8067 -2.7348
H -3.4592 -0.9960 -2.3732
H -0.6026 -3.3339 0.3966
H 1.7963 -3.2822 0.8487
H 1.6613 1.7185 -1.3707
H 3.1928 1.0370 -0.8515
H 2.7257 1.7127 1.3418
H 0.2333 1.6615 1.4751
H 0.6850 4.0050 -0.4722
H -0.9168 3.5009 0.2538
H 0.0394 3.8924 2.5587
H 1.6238 4.3918 1.7932
H -0.3876 0.7089 -1.0006

Rotational constants (GHz): 0.417, 0.295, 0.194

**CC(=O)[C@H](N)NS(=O)(=O)c1nsc(N)n1, C5H9N5O3S2**

24
CC(=O)[C@H](N)NS(=O)(=O)c1nsc(N)n1 C5H9N5O3S2
C -2.7685 1.2104 1.2400
C -1.5470 0.3648 1.4395
O -0.8515 0.4361 2.4288
C -1.1982 -0.6072 0.3100
N -2.3728 -1.3166 -0.1281
N -0.1059 -1.4531 0.7879
S 0.9718 -2.0529 -0.2524
O 0.2614 -2.3043 -1.4641
O 1.7307 -3.0484 0.4111
C 2.0800 -0.6967 -0.5986
N 3.3634 -0.8446 -0.4285
S 4.0657 0.5959 -0.8597
C 2.5351 1.3167 -1.2273
N 2.3744 2.5734 -1.7108
N 1.5442 0.4804 -1.0341
H -3.6533 0.5914 1.3816
H -2.7650 2.0236 1.9587
H -2.8154 1.5853 0.2194
H -0.8535 0.0062 -0.5260
H -2.6428 -1.9974 0.5714
H -2.1405 -1.8355 -0.9653
H 0.2542 -1.1991 1.7017
H 3.1000 3.2469 -1.5504
H 1.4334 2.9247 -1.7048

Rotational constants (GHz): 0.696, 0.359, 0.280

**COc1ccc(C(=S)CC=O)cc1, C10H10O2S**

23
COc1ccc(C(=S)CC=O)cc1 C10H10O2S
C 1.3522 1.9700 -3.2374
O 1.8117 0.7385 -2.7061
C 1.2266 0.2988 -1.5713
C 0.2170 0.9746 -0.8921
C -0.3064 0.4295 0.2760
C 0.1466 -0.7949 0.7769
C -0.4355 -1.3838 1.9869
S -0.2070 -2.9400 2.4393
C -1.3623 -0.5137 2.8064
C -2.7669 -0.6073 2.2438
O -3.3845 0.3352 1.8167
C 1.1643 -1.4610 0.0690
C 1.7001 -0.9246 -1.0784
H 0.2951 1.9127 -3.4986
H 1.5111 2.7850 -2.5304
H 1.9392 2.1445 -4.1319
H -0.1705 1.9138 -1.2539
H -1.1011 0.9672 0.7726
H -1.0565 0.5295 2.8248
H -1.3896 -0.9134 3.8191
H -3.1948 -1.6242 2.2422
H 1.5236 -2.4077 0.4460
H 2.4876 -1.4286 -1.6196

Rotational constants (GHz): 1.230, 0.394, 0.308

**C#CCc1ccc(Cc2ccccc2)[nH]1, C14H13N**

28
C#CCc1ccc(Cc2ccccc2)[nH]1 C14H13N
C 1.1476 -0.6789 3.4458
C 2.0446 -0.4663 2.6694
C 3.0875 -0.1699 1.6857
C 2.5373 -0.0506 0.2968
C 3.0946 -0.3476 -0.9215
C 2.1332 -0.0130 -1.9193
C 1.0224 0.4785 -1.2783
C -0.2850 0.9762 -1.8024
C -1.4693 0.4395 -1.0322
C -2.4217 1.3004 -0.4935
C -3.5117 0.8027 0.2172
C -3.6570 -0.5662 0.3979
C -2.7059 -1.4353 -0.1317
C -1.6199 -0.9354 -0.8374
N 1.2892 0.4643 0.0675
H 0.3699 -0.8821 4.1393
H 3.5896 0.7544 1.9818
H 3.8402 -0.9573 1.7007
H 4.0770 -0.7595 -1.0779
H 2.2410 -0.1215 -2.9851
H -0.3585 0.6828 -2.8507
H -0.3155 2.0682 -1.7794
H -2.3115 2.3684 -0.6322
H -4.2423 1.4853 0.6283
H -4.5015 -0.9553 0.9487
H -2.8107 -2.5021 0.0083
H -0.8726 -1.6100 -1.2358
H 0.6092 0.6303 0.7899

Rotational constants (GHz): 0.917, 0.415, 0.324

**CCN(C)C=O, C4H9NO**

15
CCN(C)C=O C4H9NO
C -1.3281 0.9856 -0.7570
C -0.4615 0.7893 0.4770
N 0.5564 -0.2280 0.2824
C 0.1918 -1.6138 0.4500
C 1.7864 0.1352 -0.1481
O 2.1382 1.2773 -0.3735
H -2.0876 1.7431 -0.5697
H -1.8359 0.0629 -1.0362
H -0.7139 1.3120 -1.5939
H -1.0680 0.4922 1.3339
H 0.0548 1.7140 0.7231
H 1.0611 -2.2399 0.2621
H -0.1569 -1.7990 1.4666
H -0.5971 -1.9047 -0.2451
H 2.4603 -0.7262 -0.2716

Rotational constants (GHz): 4.301, 3.288, 2.112